Enthalpies of isomers, calculated (isolated molecules, 298.15 K, ±0.3 kcal/mol)

C17H32N2O:

isomer,relative enthalpy (kcal/mol)
CC[C@@H]1CCCO[C@@H]1CN[C@@H]1CC[C@H]2CNCC[C@@H]2C1,0.0
CC[C@@H]1CCCO[C@@H]1CN[C@H]1CC[C@H]2CNCC[C@@H]2C1,2.2
CC[C@@H]1CCCO[C@@H]1CN[C@@H]1CC[C@H]2CNCC[C@H]2C1,6.9
CC[C@@H]1CCCO[C@@H]1CN[C@@H]1CC[C@@H]2CNCC[C@@H]2C1,11.1

C8H13N4OP:

isomer,relative enthalpy (kcal/mol)
C=C/C(=N/O)n1ncnc1CP(C)C,0.0
C=C/C(=N\O)n1ncnc1CP(C)C,1.8